## Bond dissociation enthalpy by substituent, calculated (isolated molecules, 298.15 K, from a machine-learned potential, ±0.02 eV)

substituent: molecule | product | bond dissociation enthalpy (eV)
- methylsulfonyl: CS(=O)(=O)N1C=CC=CC1 | CS(=O)(=O)N1C=[C]C=CC1 + [H] | 4.967
- fluoromethyl: FCN1C=CC=CC1 | FCN1C=[C]C=CC1 + [H] | 4.978
- chloro: ClN1C=CC=CC1 | ClN1C=[C]C=CC1 + [H] | 4.981
- hydroxy: ON1C=CC=CC1 | ON1C=[C]C=CC1 + [H] | 4.984
- methoxycarbonyl: COC(=O)N1C=CC=CC1 | COC(=O)N1C=[C]C=CC1 + [H] | 4.986
- methoxy: CON1C=CC=CC1 | CON1C=[C]C=CC1 + [H] | 4.986
- acetoxy: CC(=O)ON1C=CC=CC1 | CC(=O)ON1C=[C]C=CC1 + [H] | 4.991
- dihydroxyboryl: OB(O)N1C=CC=CC1 | OB(O)N1C=[C]C=CC1 + [H] | 4.994
- methylthio: CSN1C=CC=CC1 | CSN1C=[C]C=CC1 + [H] | 4.999
- tert-butyl: CC(C)(C)N1C=CC=CC1 | CC(C)(C)N1C=[C]C=CC1 + [H] | 5.002
- benzyl: C1=CCN(Cc2ccccc2)C=C1 | [C]1=CN(Cc2ccccc2)CC=C1 + [H] | 5.003
- cyclobutyl: C1=CCN(C2CCC2)C=C1 | [C]1=CN(C2CCC2)CC=C1 + [H] | 5.005
- trimethylsilyl: C[Si](C)(C)N1C=CC=CC1 | C[Si](C)(C)N1C=[C]C=CC1 + [H] | 5.008
- methylsulfinyl: CS(=O)N1C=CC=CC1 | CS(=O)N1C=[C]C=CC1 + [H] | 5.008
- acetamido: CC(=O)NN1C=CC=CC1 | CC(=O)NN1C=[C]C=CC1 + [H] | 5.009
- oxiranyl: C1=CCN(C2CO2)C=C1 | [C]1=CN(C2CO2)CC=C1 + [H] | 5.009
- silyl: [SiH3]N1C=CC=CC1 | [SiH3]N1C=[C]C=CC1 + [H] | 5.011
- isopropyl: CC(C)N1C=CC=CC1 | CC(C)N1C=[C]C=CC1 + [H] | 5.011
- propargyl: C#CCN1C=CC=CC1 | C#CCN1C=[C]C=CC1 + [H] | 5.012
- methyl: CN1C=CC=CC1 | CN1C=[C]C=CC1 + [H] | 5.013
- dimethylphosphino: CP(C)N1C=CC=CC1 | CP(C)N1C=[C]C=CC1 + [H] | 5.016
- 2-hydroxyethyl: OCCN1C=CC=CC1 | OCCN1C=[C]C=CC1 + [H] | 5.016
- H: C1=CCNC=C1 | [C]1=CNCC=C1 + [H] | 5.016
- trifluoromethyl: FC(F)(F)N1C=CC=CC1 | FC(F)(F)N1C=[C]C=CC1 + [H] | 5.017
- cyanomethyl: N#CCN1C=CC=CC1 | N#CCN1C=[C]C=CC1 + [H] | 5.018
- 4-pyridyl: C1=CCN(c2ccncc2)C=C1 | [C]1=CN(c2ccncc2)CC=C1 + [H] | 5.020
- 4-nitrophenyl: O=[N+]([O-])c1ccc(N2C=CC=CC2)cc1 | O=[N+]([O-])c1ccc(N2C=[C]C=CC2)cc1 + [H] | 5.022
- propynyl: CC#CN1C=CC=CC1 | CC#CN1C=[C]C=CC1 + [H] | 5.023
- 4-cyanophenyl: N#Cc1ccc(N2C=CC=CC2)cc1 | N#Cc1ccc(N2C=[C]C=CC2)cc1 + [H] | 5.023
- difluoromethyl: FC(F)N1C=CC=CC1 | FC(F)N1C=[C]C=CC1 + [H] | 5.025
- cyano: N#CN1C=CC=CC1 | N#CN1C=[C]C=CC1 + [H] | 5.026
- phenyl: C1=CCN(c2ccccc2)C=C1 | [C]1=CN(c2ccccc2)CC=C1 + [H] | 5.026
- carboxymethyl: O=C(O)CN1C=CC=CC1 | O=C(O)CN1C=[C]C=CC1 + [H] | 5.026
- 4-chlorophenyl: Clc1ccc(N2C=CC=CC2)cc1 | Clc1ccc(N2C=[C]C=CC2)cc1 + [H] | 5.027
- 4-methylphenyl: Cc1ccc(N2C=CC=CC2)cc1 | Cc1ccc(N2C=[C]C=CC2)cc1 + [H] | 5.027
- 4-fluorophenyl: Fc1ccc(N2C=CC=CC2)cc1 | Fc1ccc(N2C=[C]C=CC2)cc1 + [H] | 5.030
- 4-methoxyphenyl: COc1ccc(N2C=CC=CC2)cc1 | COc1ccc(N2C=[C]C=CC2)cc1 + [H] | 5.031
- isopropenyl: C=C(C)N1C=CC=CC1 | C=C(C)N1C=[C]C=CC1 + [H] | 5.034
- 2-thienyl: C1=CCN(c2cccs2)C=C1 | [C]1=CN(c2cccs2)CC=C1 + [H] | 5.036
- vinyl: C=CN1C=CC=CC1 | C=CN1C=[C]C=CC1 + [H] | 5.049

- 4-methylphenyl: Cc1ccc(CCc2ccco2)cc1 | [CH2]c1ccc(C)cc1 + [CH2]c1ccco1 | 2.730
- cyano: N#CCCc1ccco1 | [CH2]C#N + [CH2]c1ccco1 | 2.943
- amino: NCCc1ccco1 | [CH2]N + [CH2]c1ccco1 | 2.950
- carboxy: O=C(O)CCc1ccco1 | [CH2]C(=O)O + [CH2]c1ccco1 | 3.083
- hydroxy: OCCc1ccco1 | [CH2]O + [CH2]c1ccco1 | 3.148
- methyl: CCCc1ccco1 | [CH2]C + [CH2]c1ccco1 | 3.202
- ethyl: CCCCc1ccco1 | [CH2]CC + [CH2]c1ccco1 | 3.217
- H: CCc1ccco1 | [CH3] + [CH2]c1ccco1 | 3.236
- chloromethyl: ClCCCc1ccco1 | [CH2]CCl + [CH2]c1ccco1 | 3.263
- hydroxymethyl: OCCCc1ccco1 | [CH2]CO + [CH2]c1ccco1 | 3.275

- aminomethyl: CC(C)CNS(=O)(=O)CCN | CC(C)[CH]NS(=O)(=O)CCN + [H] | 4.056
- benzyl: CC(C)CNS(=O)(=O)CCc1ccccc1 | CC(C)[CH]NS(=O)(=O)CCc1ccccc1 + [H] | 4.091
- vinyl: C=CCS(=O)(=O)NCC(C)C | C=CCS(=O)(=O)N[CH]C(C)C + [H] | 4.096
- methylthio: CSCS(=O)(=O)NCC(C)C | CSCS(=O)(=O)N[CH]C(C)C + [H] | 4.106
- phenyl: CC(C)CNS(=O)(=O)Cc1ccccc1 | CC(C)[CH]NS(=O)(=O)Cc1ccccc1 + [H] | 4.106
- isopropyl: CC(C)CNS(=O)(=O)CC(C)C | CC(C)[CH]NS(=O)(=O)CC(C)C + [H] | 4.107
- acetoxy: CC(=O)OCS(=O)(=O)NCC(C)C | CC(=O)OCS(=O)(=O)N[CH]C(C)C + [H] | 4.108
- ethynyl: C#CCS(=O)(=O)NCC(C)C | C#CCS(=O)(=O)N[CH]C(C)C + [H] | 4.113
- carboxy: CC(C)CNS(=O)(=O)CC(=O)O | CC(C)[CH]NS(=O)(=O)CC(=O)O + [H] | 4.114
- methoxy: COCS(=O)(=O)NCC(C)C | COCS(=O)(=O)N[CH]C(C)C + [H] | 4.117
- mercapto: CC(C)CNS(=O)(=O)CS | CC(C)[CH]NS(=O)(=O)CS + [H] | 4.117
- tert-butyl: CC(C)CNS(=O)(=O)CC(C)(C)C | CC(C)[CH]NS(=O)(=O)CC(C)(C)C + [H] | 4.119
- chloro: CC(C)CNS(=O)(=O)CCl | CC(C)[CH]NS(=O)(=O)CCl + [H] | 4.120
- methoxycarbonyl: COC(=O)CS(=O)(=O)NCC(C)C | COC(=O)CS(=O)(=O)N[CH]C(C)C + [H] | 4.121
- hydroxy: CC(C)CNS(=O)(=O)CO | CC(C)[CH]NS(=O)(=O)CO + [H] | 4.122
- fluoro: CC(C)CNS(=O)(=O)CF | CC(C)[CH]NS(=O)(=O)CF + [H] | 4.123
- trifluoromethyl: CC(C)CNS(=O)(=O)CC(F)(F)F | CC(C)[CH]NS(=O)(=O)CC(F)(F)F + [H] | 4.123
- H: CC(C)CNS(C)(=O)=O | CC(C)[CH]NS(C)(=O)=O + [H] | 4.127
- bromo: CC(C)CNS(=O)(=O)CBr | CC(C)[CH]NS(=O)(=O)CBr + [H] | 4.127
- methylsulfonyl: CC(C)CNS(=O)(=O)CS(C)(=O)=O | CC(C)[CH]NS(=O)(=O)CS(C)(=O)=O + [H] | 4.127
- nitro: CC(C)CNS(=O)(=O)C[N+](=O)[O-] | CC(C)[CH]NS(=O)(=O)C[N+](=O)[O-] + [H] | 4.129
- cyano: CC(C)CNS(=O)(=O)CC#N | CC(C)[CH]NS(=O)(=O)CC#N + [H] | 4.130
- formyl: CC(C)CNS(=O)(=O)CC=O | CC(C)[CH]NS(=O)(=O)CC=O + [H] | 4.134
- ethyl: CCCS(=O)(=O)NCC(C)C | CCCS(=O)(=O)N[CH]C(C)C + [H] | 4.138
- carbamoyl: CC(C)CNS(=O)(=O)CC(N)=O | CC(C)[CH]NS(=O)(=O)CC(N)=O + [H] | 4.138
- hydroxymethyl: CC(C)CNS(=O)(=O)CCO | CC(C)[CH]NS(=O)(=O)CCO + [H] | 4.140
- methyl: CCS(=O)(=O)NCC(C)C | CCS(=O)(=O)N[CH]C(C)C + [H] | 4.140
- cyclopropyl: CC(C)CNS(=O)(=O)CC1CC1 | CC(C)[CH]NS(=O)(=O)CC1CC1 + [H] | 4.146
- acetyl: CC(=O)CS(=O)(=O)NCC(C)C | CC(=O)CS(=O)(=O)N[CH]C(C)C + [H] | 4.149
- acetamido: CC(=O)NCS(=O)(=O)NCC(C)C | CC(=O)NCS(=O)(=O)N[CH]C(C)C + [H] | 4.151
- dimethylamino: CC(C)CNS(=O)(=O)CN(C)C | CC(C)[CH]NS(=O)(=O)CN(C)C + [H] | 4.179
- amino: CC(C)CNS(=O)(=O)CN | CC(C)[CH]NS(=O)(=O)CN + [H] | 4.197